# Reaction thermochemistry, computed (isolated molecules, 298.15 K, from a machine-learned potential, ±0.03 eV)

reaction: heat of reaction (eV), Gibbs energy of reaction (eV)
- [SiH3]c1cccnc1 + O[N+](=O)[O-] = O=[N+]([O-])c1ccncc1[SiH3] + O: -1.323, -1.215
- [SiH3]c1cccnc1 + ClCl = [SiH3]c1ccc(Cl)nc1 + Cl: -1.339, -1.319
- [SiH3]c1cccnc1 + O[N+](=O)[O-] = O=[N+]([O-])c1ccc([SiH3])cn1 + O: -1.229, -1.176
- [SiH3]c1cccnc1 + ClCl = [SiH3]c1cnccc1Cl + Cl: -1.332, -1.284
- [SiH3]c1cccnc1CCl + ClCl = [SiH3]c1c(Cl)ccnc1CCl + Cl: -1.264, -1.238
- [SiH3]c1cccnc1CCl + C = CCl + Cc1ncccc1[SiH3]: 0.103, 0.010
- [SiH3]c1cccnc1CCl + ClCl = [SiH3]c1ccc(Cl)nc1CCl + Cl: -1.326, -1.304
- [SiH3]c1cccnc1CCl + O[N+](=O)[O-] = O=[N+]([O-])c1ccc([SiH3])c(CCl)n1 + O: -1.214, -1.154